Computed conformers (gas phase, atoms numbered as in the SMILES, hydrogens last, ±0.1 kcal/mol)

CSCOc1ccc(C(=O)O)cc1:

conformer: shape | ΔE (kcal/mol)
1: C1-S2-C3-O4 65°; S2-C3-O4-C5 76°; C3-O4-C5-C6 178°; C7-C8-C9-O10 0°; C8-C9-O11-H21 180° | 0.00
2: C1-S2-C3-O4 -66°; S2-C3-O4-C5 -76°; C3-O4-C5-C6 -179°; C7-C8-C9-O10 -180°; C8-C9-O11-H21 180° | 0.03
3: C1-S2-C3-O4 68°; S2-C3-O4-C5 -177°; C3-O4-C5-C6 177°; C7-C8-C9-O10 180°; C8-C9-O11-H21 180° | 1.13

CSCOc1cn(C)c(Cl)n1:

1: C1-S2-C3-O4 -68°; S2-C3-O4-C5 -72°; C3-O4-C5-C6 156° | 0.00
2: C1-S2-C3-O4 -88°; S2-C3-O4-C5 76°; C3-O4-C5-C6 -141° | 0.63
3: C1-S2-C3-O4 65°; S2-C3-O4-C5 75°; C3-O4-C5-C6 -2° | 1.26
4: C1-S2-C3-O4 64°; S2-C3-O4-C5 75°; C3-O4-C5-C6 -6° | 1.31
5: C1-S2-C3-O4 69°; S2-C3-O4-C5 -177°; C3-O4-C5-C6 176° | 1.40

CSCOc1cn[nH]c1NO:

1: C1-S2-C3-O4 66°; S2-C3-O4-C5 72°; C3-O4-C5-C6 1°; N8-C9-N10-O11 88°; C9-N10-O11-H20 -129° | 0.00
2: C1-S2-C3-O4 62°; S2-C3-O4-C5 95°; C3-O4-C5-C6 138°; N8-C9-N10-O11 26°; C9-N10-O11-H20 -129° | 0.33
3: C1-S2-C3-O4 70°; S2-C3-O4-C5 -177°; C3-O4-C5-C6 -3°; N8-C9-N10-O11 93°; C9-N10-O11-H20 -128° | 0.90
4: C1-S2-C3-O4 -69°; S2-C3-O4-C5 180°; C3-O4-C5-C6 -88°; N8-C9-N10-O11 -37°; C9-N10-O11-H20 132° | 1.54
5: C1-S2-C3-O4 68°; S2-C3-O4-C5 -173°; C3-O4-C5-C6 -85°; N8-C9-N10-O11 -35°; C9-N10-O11-H20 131° | 1.92

CSCOc1cncc(CNc2nccs2)c1Cl:

1: C1-S2-C3-O4 66°; S2-C3-O4-C5 74°; C3-O4-C5-C6 2°; C8-C9-C10-N11 -108°; C9-C10-N11-C12 70° | 0.00
2: C1-S2-C3-O4 -90°; S2-C3-O4-C5 61°; C3-O4-C5-C6 72°; C8-C9-C10-N11 -114°; C9-C10-N11-C12 60° | 0.70
3: C1-S2-C3-O4 -68°; S2-C3-O4-C5 177°; C3-O4-C5-C6 5°; C8-C9-C10-N11 108°; C9-C10-N11-C12 -69° | 1.10
4: C1-S2-C3-O4 -64°; S2-C3-O4-C5 -70°; C3-O4-C5-C6 -9°; C8-C9-C10-N11 3°; C9-C10-N11-C12 84° | 2.16
5: C1-S2-C3-O4 -68°; S2-C3-O4-C5 175°; C3-O4-C5-C6 7°; C8-C9-C10-N11 111°; C9-C10-N11-C12 -68° | 2.35

CSCOc1cnnc2nc(OC(F)(F)F)sc12:

1: C1-S2-C3-O4 -67°; S2-C3-O4-C5 -73°; C3-O4-C5-C6 -3°; N10-C11-O12-C13 -1°; C11-O12-C13-F14 -179° | 0.00
2: C1-S2-C3-O4 -69°; S2-C3-O4-C5 -73°; C3-O4-C5-C6 -2°; N10-C11-O12-C13 -1°; C11-O12-C13-F14 62° | 0.00
3: C1-S2-C3-O4 70°; S2-C3-O4-C5 -177°; C3-O4-C5-C6 -3°; N10-C11-O12-C13 0°; C11-O12-C13-F14 179° | 1.19
4: C1-S2-C3-O4 -65°; S2-C3-O4-C5 -60°; C3-O4-C5-C6 156°; N10-C11-O12-C13 0°; C11-O12-C13-F14 61° | 1.75

CSCOc1nnno1:

1: C1-S2-C3-O4 73°; S2-C3-O4-C5 78°; C3-O4-C5-N6 8° | 0.00
2: C1-S2-C3-O4 -84°; S2-C3-O4-C5 95°; C3-O4-C5-N6 2° | 0.61
3: C1-S2-C3-O4 -72°; S2-C3-O4-C5 -179°; C3-O4-C5-N6 1° | 0.80
4: C1-S2-C3-O4 -69°; S2-C3-O4-C5 -73°; C3-O4-C5-N6 167° | 2.16
5: C1-S2-C3-O4 71°; S2-C3-O4-C5 180°; C3-O4-C5-N6 176° | 3.55